# Computed conformers (isolated molecules, atoms numbered as in the SMILES, hydrogens last, from a machine-learned potential, ±0.1 kcal/mol)

## C[C@H](c1nc(NCc2ccnnn2)ns1)[C@H]1CC[C@H]2NCC[C@@H]2C1

conformer: shape, ΔE (kcal/mol)
1: C1-C2-C3-N4 -63°; N4-C5-N6-C7 170°; C5-N6-C7-C8 -171°; N6-C7-C8-C9 -168°; C1-C2-C16-C17 179°; C2 on C16 axial; N20 on C19 equatorial; C22 on C23 equatorial, 0.00
2: C1-C2-C3-N4 146°; N4-C5-N6-C7 -165°; C5-N6-C7-C8 68°; N6-C7-C8-C9 -109°; C1-C2-C16-C17 51°; C2 on C16 axial; N20 on C19 equatorial; C22 on C23 equatorial, 2.38
3: C1-C2-C3-N4 -64°; N4-C5-N6-C7 165°; C5-N6-C7-C8 -68°; N6-C7-C8-C9 105°; C1-C2-C16-C17 179°, 2.66
4: C1-C2-C3-N4 -67°; N4-C5-N6-C7 165°; C5-N6-C7-C8 85°; N6-C7-C8-C9 -5°; C1-C2-C16-C17 179°, 3.21
5: C1-C2-C3-N4 119°; N4-C5-N6-C7 -166°; C5-N6-C7-C8 70°; N6-C7-C8-C9 -105°; C1-C2-C16-C17 179°, 3.32

## C[C@H](c1nc(NCc2ccnnn2)ns1)[C@H]1CC[C@@H]2NCC[C@H]2C1

1: C1-C2-C3-N4 -75°; N4-C5-N6-C7 13°; C5-N6-C7-C8 -71°; N6-C7-C8-C9 -23°; C1-C2-C16-C17 179°; C2 on C16 equatorial; N20 on C19 equatorial; C22 on C23 equatorial, 0.00
2: C1-C2-C3-N4 -66°; N4-C5-N6-C7 -23°; C5-N6-C7-C8 -65°; N6-C7-C8-C9 150°; C1-C2-C16-C17 52°; C2 on C16 equatorial; N20 on C19 equatorial; C22 on C23 equatorial, 0.11
3: C1-C2-C3-N4 -68°; N4-C5-N6-C7 -166°; C5-N6-C7-C8 -86°; N6-C7-C8-C9 6°; C1-C2-C16-C17 -180°; C2 on C16 equatorial; N20 on C19 equatorial; C22 on C23 equatorial, 0.77
4: C1-C2-C3-N4 -55°; N4-C5-N6-C7 -167°; C5-N6-C7-C8 -83°; N6-C7-C8-C9 2°; C1-C2-C16-C17 56°; C2 on C16 equatorial; N20 on C19 equatorial; C22 on C23 equatorial, 1.36
5: C1-C2-C3-N4 177°; N4-C5-N6-C7 -22°; C5-N6-C7-C8 -65°; N6-C7-C8-C9 112°; C1-C2-C16-C17 -67°; C2 on C16 equatorial; N20 on C19 equatorial; C22 on C23 equatorial, 2.19

## C[C@H](c1nc(NCc2ccnnn2)ns1)[C@@H]1CC[C@H]2NCC[C@H]2C1

1: C1-C2-C3-N4 -62°; N4-C5-N6-C7 -162°; C5-N6-C7-C8 68°; N6-C7-C8-C9 -106°; C1-C2-C16-C17 -60°; C2 on C16 axial; N20 on C19 axial; C22 on C23 equatorial, 0.00
2: C1-C2-C3-N4 125°; N4-C5-N6-C7 -166°; C5-N6-C7-C8 -84°; N6-C7-C8-C9 2°; C1-C2-C16-C17 -61°; C2 on C16 axial; N20 on C19 axial; C22 on C23 equatorial, 1.13
3: C1-C2-C3-N4 131°; N4-C5-N6-C7 165°; C5-N6-C7-C8 85°; N6-C7-C8-C9 -4°; C1-C2-C16-C17 -61°; C2 on C16 axial; N20 on C19 axial; C22 on C23 equatorial, 1.16
4: C1-C2-C3-N4 -66°; N4-C5-N6-C7 166°; C5-N6-C7-C8 -69°; N6-C7-C8-C9 107°; C1-C2-C16-C17 -56°, 1.87
5: C1-C2-C3-N4 -70°; N4-C5-N6-C7 -19°; C5-N6-C7-C8 -173°; N6-C7-C8-C9 -163°; C1-C2-C16-C17 -57°; C2 on C16 equatorial; N20 on C19 equatorial; C22 on C23 axial, 2.44

## CC(C)(C)c1ccc([Si](C)(C)C)c(S(C)(=O)=O)c1

1: C1-C2-C5-C6 0°; C7-C8-Si9-C10 13°; C8-C13-S14-C15 86°, 0.00
2: C1-C2-C5-C6 -179°; C7-C8-Si9-C10 -103°; C8-C13-S14-C15 87°, 0.10
3: C1-C2-C5-C6 -179°; C7-C8-Si9-C10 -38°; C8-C13-S14-C15 68°, 4.29

## FC(F)[C@H]1CCSC1

1: F1-C2-C4-C5 176°, 0.00
2: F1-C2-C4-C5 -180°, 0.05
3: F1-C2-C4-C5 174°, 1.62

## CSC(=O)CC(=O)c1ccc([N+](=O)[O-])cc1

1: C1-S2-C3-O4 -2°; S2-C3-C5-C6 -71°; C3-C5-C6-O7 110°; C5-C6-C8-C9 -1°; C10-C11-N12-O13 -179°, 0.00
2: C1-S2-C3-O4 1°; S2-C3-C5-C6 63°; C3-C5-C6-O7 -113°; C5-C6-C8-C9 -176°; C10-C11-N12-O13 1°, 0.01
3: C1-S2-C3-O4 1°; S2-C3-C5-C6 89°; C3-C5-C6-O7 -99°; C5-C6-C8-C9 171°; C10-C11-N12-O13 -180°, 0.06
4: C1-S2-C3-O4 -1°; S2-C3-C5-C6 -89°; C3-C5-C6-O7 101°; C5-C6-C8-C9 -175°; C10-C11-N12-O13 175°, 0.07
5: C1-S2-C3-O4 2°; S2-C3-C5-C6 -150°; C3-C5-C6-O7 -117°; C5-C6-C8-C9 -174°; C10-C11-N12-O13 2°, 0.28